# Conformers (computed, gas phase, atoms numbered as in the SMILES, hydrogens last, from a machine-learned potential, ±0.1 kcal/mol)

## O=S(=O)([C@H]1CCCCO1)[C@@H]1CCCCO1

| conformer | shape | ΔE (kcal/mol) |
| --- | --- | --- |
| 1 | O1-S2-C4-C5 -75°; O1-S2-C10-C11 -40°; S2 on C4 axial; S2 on C10 equatorial | 0.00 |
| 2 | O1-S2-C4-C5 166°; O1-S2-C10-C11 -65°; S2 on C4 equatorial; S2 on C10 equatorial | 0.67 |
| 3 | O1-S2-C4-C5 -55°; O1-S2-C10-C11 83°; S2 on C4 axial; S2 on C10 equatorial | 1.34 |
| 4 | O1-S2-C4-C5 77°; O1-S2-C10-C11 54°; S2 on C4 equatorial; S2 on C10 equatorial | 3.00 |
| 5 | O1-S2-C4-C5 77°; O1-S2-C10-C11 -45° | 3.63 |

## COC(CNC(C)=O)(OC)C(C)(C)C

| conformer | shape | ΔE (kcal/mol) |
| --- | --- | --- |
| 1 | C1-O2-C3-C4 169°; O2-C3-C4-N5 -36°; C3-C4-N5-C6 -127°; C4-N5-C6-C7 179°; O2-C3-O9-C10 66° | 0.00 |
| 2 | C1-O2-C3-C4 -168°; O2-C3-C4-N5 -55°; C3-C4-N5-C6 -125°; C4-N5-C6-C7 179°; O2-C3-O9-C10 -57° | 1.18 |
| 3 | C1-O2-C3-C4 -61°; O2-C3-C4-N5 -38°; C3-C4-N5-C6 -134°; C4-N5-C6-C7 171°; O2-C3-O9-C10 55° | 1.61 |
| 4 | C1-O2-C3-C4 -172°; O2-C3-C4-N5 27°; C3-C4-N5-C6 -98°; C4-N5-C6-C7 167°; O2-C3-O9-C10 -60° | 2.92 |
| 5 | C1-O2-C3-C4 -54°; O2-C3-C4-N5 82°; C3-C4-N5-C6 -147°; C4-N5-C6-C7 4°; O2-C3-O9-C10 49° | 3.78 |

## C=CO[C@H](/C=C/C1CC1)[Si](C)(C)C

| conformer | shape | ΔE (kcal/mol) |
| --- | --- | --- |
| 1 | C1-C2-O3-C4 4°; C2-O3-C4-C5 -79°; O3-C4-C5-C6 -13°; C5-C6-C7-C8 93°; O3-C4-Si10-C11 60° | 0.00 |
| 2 | C1-C2-O3-C4 4°; C2-O3-C4-C5 -79°; O3-C4-C5-C6 -15°; C5-C6-C7-C8 -20°; O3-C4-Si10-C11 176° | 0.06 |
| 3 | C1-C2-O3-C4 177°; C2-O3-C4-C5 -73°; O3-C4-C5-C6 -13°; C5-C6-C7-C8 93°; O3-C4-Si10-C11 58° | 0.69 |
| 4 | C1-C2-O3-C4 5°; C2-O3-C4-C5 -79°; O3-C4-C5-C6 -15°; C5-C6-C7-C8 30°; O3-C4-Si10-C11 -63° | 0.86 |
| 5 | C1-C2-O3-C4 -169°; C2-O3-C4-C5 -144°; O3-C4-C5-C6 -8°; C5-C6-C7-C8 146°; O3-C4-Si10-C11 178° | 1.42 |

## C=CO[C@H](/C=C\C1CC1)[Si](C)(C)C

| conformer | shape | ΔE (kcal/mol) |
| --- | --- | --- |
| 1 | C1-C2-O3-C4 1°; C2-O3-C4-C5 -74°; O3-C4-C5-C6 148°; C5-C6-C7-C8 -149°; O3-C4-Si10-C11 66° | 0.00 |
| 2 | C1-C2-O3-C4 2°; C2-O3-C4-C5 -72°; O3-C4-C5-C6 -31°; C5-C6-C7-C8 146°; O3-C4-Si10-C11 -62° | 1.03 |
| 3 | C1-C2-O3-C4 -173°; C2-O3-C4-C5 -68°; O3-C4-C5-C6 148°; C5-C6-C7-C8 140°; O3-C4-Si10-C11 -173° | 1.55 |
| 4 | C1-C2-O3-C4 3°; C2-O3-C4-C5 -72°; O3-C4-C5-C6 157°; C5-C6-C7-C8 -53°; O3-C4-Si10-C11 -57° | 2.20 |
| 5 | C1-C2-O3-C4 -180°; C2-O3-C4-C5 -69°; O3-C4-C5-C6 144°; C5-C6-C7-C8 -68°; O3-C4-Si10-C11 -55° | 3.18 |

## CN(C)c1cccc2nc(NN)ncc12

| conformer | shape | ΔE (kcal/mol) |
| --- | --- | --- |
| 1 | C1-N2-C4-C5 17°; N9-C10-N11-N12 -14°; C10-N11-N12-H26 83° | 0.00 |
| 2 | C1-N2-C4-C5 -18°; N9-C10-N11-N12 -14°; C10-N11-N12-H26 81° | 0.22 |
| 3 | C1-N2-C4-C5 16°; N9-C10-N11-N12 -162°; C10-N11-N12-H26 34° | 1.54 |

## C=C[C@H](S/C=C\CCO)B(O)O

| conformer | shape | ΔE (kcal/mol) |
| --- | --- | --- |
| 1 | C1-C2-C3-S4 -109°; C2-C3-S4-C5 71°; C3-S4-C5-C6 -129°; C5-C6-C7-C8 109°; C6-C7-C8-O9 -67° | 0.00 |
| 2 | C1-C2-C3-S4 -123°; C2-C3-S4-C5 72°; C3-S4-C5-C6 -126°; C5-C6-C7-C8 110°; C6-C7-C8-O9 -66° | 0.67 |
| 3 | C1-C2-C3-S4 -123°; C2-C3-S4-C5 64°; C3-S4-C5-C6 -128°; C5-C6-C7-C8 111°; C6-C7-C8-O9 -63° | 0.99 |